# Computed effects of one substituent (gas phase, 298.15 K, machine-learned potential, ±0.5 kcal/mol)

## Addition of hydrogen cyanide to the carbonyl group with C#N

| substituent | molecule | product | reaction enthalpy (kcal/mol) |
| --- | --- | --- | --- |
| aminomethyl | CC(C)CC(=O)CCN | CC(C)CC(O)(C#N)CCN | -12.4 |
| methoxy | COCC(=O)CC(C)C | COCC(O)(C#N)CC(C)C | -12.3 |
| carbamoyl | CC(C)CC(=O)CC(N)=O | CC(C)CC(O)(C#N)CC(N)=O | -11.4 |
| phosphono | CC(C)CC(=O)CP(=O)(O)O | CC(C)CC(O)(C#N)CP(=O)(O)O | -11.3 |
| nitro | CC(C)CC(=O)C[N+](=O)[O-] | CC(C)CC(O)(C#N)C[N+](=O)[O-] | -10.9 |
| carboxy | CC(C)CC(=O)CC(=O)O | CC(C)CC(O)(C#N)CC(=O)O | -10.8 |
| phenyl | CC(C)CC(=O)Cc1ccccc1 | CC(C)CC(O)(C#N)Cc1ccccc1 | -10.8 |
| allyl | C=CCCC(=O)CC(C)C | C=CCCC(O)(C#N)CC(C)C | -10.7 |
| acetoxy | CC(=O)OCC(=O)CC(C)C | CC(=O)OCC(O)(C#N)CC(C)C | -10.6 |
| 4-chlorophenyl | CC(C)CC(=O)Cc1ccc(Cl)cc1 | CC(C)CC(O)(C#N)Cc1ccc(Cl)cc1 | -10.3 |
| hydroperoxy | CC(C)CC(=O)COO | CC(C)CC(O)(C#N)COO | -9.6 |
| ethyl | CCCC(=O)CC(C)C | CCCC(O)(C#N)CC(C)C | -8.8 |

## Bond dissociation enthalpy

| substituent | molecule | product | bond dissociation enthalpy (kcal/mol) |
| --- | --- | --- | --- |
| bromo | CC(C)(N)CBr | [CH3] + C[C](N)CBr | 75.3 |
| tert-butyl | CC(C)(C)CC(C)(C)N | C[C](N)CC(C)(C)C + [CH3] | 77.3 |
| methylsulfonyl | CC(C)(N)CS(C)(=O)=O | [CH3] + C[C](N)CS(C)(=O)=O | 79.1 |
| chloro | CC(C)(N)CCl | [CH3] + C[C](N)CCl | 79.9 |
| isopropyl | CC(C)CC(C)(C)N | C[C](N)CC(C)C + [CH3] | 80.0 |
| nitro | CC(C)(N)C[N+](=O)[O-] | [CH3] + C[C](N)C[N+](=O)[O-] | 80.6 |
| trifluoromethyl | CC(C)(N)CC(F)(F)F | [CH3] + C[C](N)CC(F)(F)F | 80.8 |
| mercapto | CC(C)(N)CS | [CH3] + C[C](N)CS | 81.0 |
| formyl | CC(C)(N)CC=O | [CH3] + C[C](N)CC=O | 81.6 |
| methoxy | COCC(C)(C)N | COC[C](C)N + [CH3] | 82.4 |
| hydroxymethyl | CC(C)(N)CCO | [CH3] + C[C](N)CCO | 82.9 |
| cyano | CC(C)(N)CC#N | [CH3] + C[C](N)CC#N | 83.3 |

| substituent | molecule | product | bond dissociation enthalpy (kcal/mol) |
| --- | --- | --- | --- |
| ethynyl | C#CC(O)CC(C)=O | C#C[CH]O + [CH2]C(C)=O | 70.6 |
| propynyl | CC#CC(O)CC(C)=O | CC#C[CH]O + [CH2]C(C)=O | 70.8 |
| 4-methylphenyl | CC(=O)CC(O)c1ccc(C)cc1 | [CH2]C(C)=O + Cc1ccc([CH]O)cc1 | 71.8 |
| 4-fluorophenyl | CC(=O)CC(O)c1ccc(F)cc1 | [CH2]C(C)=O + O[CH]c1ccc(F)cc1 | 72.1 |
| dihydroxyboryl | CC(=O)CC(O)B(O)O | [CH2]C(C)=O + O[CH]B(O)O | 74.5 |
| silyl | CC(=O)CC(O)[SiH3] | [CH2]C(C)=O + O[CH][SiH3] | 77.2 |
| 2-oxopropyl | CC(=O)CC(O)CC(C)=O | [CH2]C(C)=O + CC(=O)C[CH]O | 81.6 |
| cyclopropyl | CC(=O)CC(O)C1CC1 | [CH2]C(C)=O + O[CH]C1CC1 | 82.2 |
| methylsulfonyl | CC(=O)CC(O)S(C)(=O)=O | [CH2]C(C)=O + CS(=O)(=O)[CH]O | 82.4 |
| allyl | C=CCC(O)CC(C)=O | C=CC[CH]O + [CH2]C(C)=O | 82.7 |
| tert-butyl | CC(=O)CC(O)C(C)(C)C | [CH2]C(C)=O + CC(C)(C)[CH]O | 83.0 |
| bromo | CC(=O)CC(O)Br | [CH2]C(C)=O + O[CH]Br | 85.1 |